Enthalpies of isomers (computed, gas phase, 298.15 K):

**C15H14O (±0.011 eV)**

isomer	ΔH relative to the lowest isomer listed (eV)
O[C@H](/C=C\c1ccccc1)c1ccccc1	0.093
O[C@H](/C=C/c1ccccc1)c1ccccc1	0.000

**C15H9FO2 (±0.03 eV)**

isomer	ΔH relative to the lowest isomer listed (eV)
O=Cc1cc(F)c(O)c2cc3ccccc3cc12	0.000
O=c1cc(-c2ccc(F)cc2)oc2ccccc12	0.249

**C7H11ClO2 (±0.009 eV)**

isomer	ΔH relative to the lowest isomer listed (eV)
O=C1CC[C@H](CO)C[C@@H]1Cl	0.049
O=C1CC[C@H](CO)C[C@H]1Cl	0.000

**C8H7N5O3S (±0.012 eV)**

isomer	ΔH relative to the lowest isomer listed (eV)
CS[C@H](/C=C/c1cnno1)C(=O)c1nnno1	0.000
CS[C@H](/C=C\c1cnno1)C(=O)c1nnno1	0.033

**C3H4ClNO2 (±0.014 eV)**

isomer	ΔH relative to the lowest isomer listed (eV)
C=CN(Cl)C(=O)O	0.390
N#C[C@](O)(Cl)CO	0.000

**C11H16O4S (±0.011 eV)**

isomer	ΔH relative to the lowest isomer listed (eV)
CS(=O)(=O)[C@H](O)[C@@H](O)CCc1ccccc1	0.000
CS(=O)(=O)[C@H](O)[C@H](O)CCc1ccccc1	0.040

**C7H10O3 (±0.009 eV)**

isomer	ΔH relative to the lowest isomer listed (eV)
CC(=O)C/C=C\OCC=O	0.025
CC(=O)C/C=C/OCC=O	0.000

**C11H15F3N6OS (±0.014 eV)**

isomer	ΔH relative to the lowest isomer listed (eV)
FC(F)(F)O/C(=N/[C@H]1CCC[C@H]2CSCN[C@H]21)c1nn[nH]n1	0.201
FC(F)(F)O/C(=N/[C@H]1CCC[C@@H]2CSCN[C@@H]21)c1nn[nH]n1	0.184
FC(F)(F)O/C(=N\[C@H]1CCC[C@H]2CSCN[C@H]21)c1nn[nH]n1	0.007
FC(F)(F)O/C(=N/[C@H]1CCC[C@H]2CSCN[C@@H]21)c1nn[nH]n1	0.000